Computed bonds broken and formed (isolated molecules, 298.15 K, bond dissociation enthalpies in kcal/mol, ±0.7 kcal/mol):

O=C(Oc1nnc(C(=O)n2nnc(Cl)n2)o1)c1cc[nH]n1 + water (O) -> Oc1cc[nH]n1 + O=COc1nnc(C(=O)n2nnc(Cl)n2)o1
Broken: C-C in O=C(Oc1nnc(C(=O)n2nnc(Cl)n2)o1)c1cc[nH]n1 114.5, O-H in water (O) 118.6
Formed: C-O in Oc1cc[nH]n1 117.4, C-H in O=COc1nnc(C(=O)n2nnc(Cl)n2)o1 100.6
ΔH = 233.1 - 218.0 = 15.1 kcal/mol